# Computed conformers (isolated molecules, atoms numbered as in the SMILES, hydrogens last, from a machine-learned potential, ±0.4 kJ/mol)

## CC(C)(CC=O)c1nc(C(=O)O)cnc1[N+](=O)[O-]

| conformer | shape | relative energy (kJ/mol) |
| --- | --- | --- |
| 1 | C1-C2-C4-C5 -71°; C2-C4-C5-O6 0°; C1-C2-C7-N8 -20°; N8-C9-C10-O11 -178°; C9-C10-O12-H28 0°; hydrogen bond O12-H···N8 2.03 Å | 0.0 |
| 2 | C1-C2-C4-C5 175°; C2-C4-C5-O6 -3°; C1-C2-C7-N8 -89°; N8-C9-C10-O11 179°; C9-C10-O12-H28 -180° | 5.0 |
| 3 | C1-C2-C4-C5 -164°; C2-C4-C5-O6 -117°; C1-C2-C7-N8 -136°; N8-C9-C10-O11 180°; C9-C10-O12-H28 -1°; hydrogen bond O12-H···O6 1.99 Å; hydrogen bond O12-H···N8 2.16 Å | 5.5 |
| 4 | C1-C2-C4-C5 -71°; C2-C4-C5-O6 -1°; C1-C2-C7-N8 -22°; N8-C9-C10-O11 180°; C9-C10-O12-H28 180° | 7.0 |
| 5 | C1-C2-C4-C5 174°; C2-C4-C5-O6 -3°; C1-C2-C7-N8 -88°; N8-C9-C10-O11 -1°; C9-C10-O12-H28 179° | 7.1 |

## CS[C@H]1CC[C@H](O)C1

| conformer | shape | relative energy (kJ/mol) |
| --- | --- | --- |
| 1 | C1-S2-C3-C4 65°; C5-C6-O7-H18 -175° | 0.0 |
| 2 | C1-S2-C3-C4 -56°; C5-C6-O7-H18 62° | 2.1 |
| 3 | C1-S2-C3-C4 65°; C5-C6-O7-H18 -58° | 5.8 |
| 4 | C1-S2-C3-C4 179°; C5-C6-O7-H18 -54° | 5.9 |
| 5 | C1-S2-C3-C4 -56°; C5-C6-O7-H18 -57° | 7.8 |

## CS[C@H]1CC[C@@H](O)C1

| conformer | shape | relative energy (kJ/mol) |
| --- | --- | --- |
| 1 | C1-S2-C3-C4 61°; C5-C6-O7-H18 56° | 0.0 |
| 2 | C1-S2-C3-C4 -61°; C5-C6-O7-H18 177° | 4.2 |
| 3 | C1-S2-C3-C4 65°; C5-C6-O7-H18 -178° | 7.0 |
| 4 | C1-S2-C3-C4 178°; C5-C6-O7-H18 178° | 7.6 |
| 5 | C1-S2-C3-C4 178°; C5-C6-O7-H18 -69° | 8.0 |

## CS(=O)(=O)[C@H](N)C(=O)OCC(N)=O

| conformer | shape | relative energy (kJ/mol) |
| --- | --- | --- |
| 1 | C1-S2-C5-N6 -168°; S2-C5-N6-H18 -69°; S2-C5-C7-O8 -79°; C5-C7-O9-C10 -178°; C7-O9-C10-C11 91°; hydrogen bond N12-H···O4 2.03 Å | 0.0 |
| 2 | C1-S2-C5-N6 52°; S2-C5-N6-H18 111°; S2-C5-C7-O8 97°; C5-C7-O9-C10 177°; C7-O9-C10-C11 -89°; hydrogen bond N12-H···O4 1.98 Å | 4.8 |
| 3 | C1-S2-C5-N6 50°; S2-C5-N6-H18 -118°; S2-C5-C7-O8 95°; C5-C7-O9-C10 178°; C7-O9-C10-C11 -90°; hydrogen bond N12-H···O4 1.97 Å | 4.8 |
| 4 | C1-S2-C5-N6 -170°; S2-C5-N6-H18 -61°; S2-C5-C7-O8 -76°; C5-C7-O9-C10 173°; C7-O9-C10-C11 -114° | 13.7 |
| 5 | C1-S2-C5-N6 168°; S2-C5-N6-H18 60°; S2-C5-C7-O8 -97°; C5-C7-O9-C10 -177°; C7-O9-C10-C11 69° | 19.0 |

## CC(=O)N[SiH2]OCOC(C)=O

| conformer | shape | relative energy (kJ/mol) |
| --- | --- | --- |
| 1 | C1-C2-N4-Si5 179°; C2-N4-Si5-O6 -179°; N4-Si5-O6-C7 -65°; Si5-O6-C7-O8 137°; O6-C7-O8-C9 -79°; hydrogen bond N4-H···O11 2.05 Å | 0.0 |
| 2 | C1-C2-N4-Si5 -178°; C2-N4-Si5-O6 -64°; N4-Si5-O6-C7 101°; Si5-O6-C7-O8 125°; O6-C7-O8-C9 -73° | 1.8 |
| 3 | C1-C2-N4-Si5 -16°; C2-N4-Si5-O6 -57°; N4-Si5-O6-C7 -48°; Si5-O6-C7-O8 85°; O6-C7-O8-C9 -152° | 12.3 |
| 4 | C1-C2-N4-Si5 3°; C2-N4-Si5-O6 -68°; N4-Si5-O6-C7 -53°; Si5-O6-C7-O8 168°; O6-C7-O8-C9 -80° | 14.0 |
| 5 | C1-C2-N4-Si5 3°; C2-N4-Si5-O6 -159°; N4-Si5-O6-C7 43°; Si5-O6-C7-O8 -136°; O6-C7-O8-C9 77°; hydrogen bond N4-H···O11 2.11 Å | 15.4 |

## COC(=O)C(C)(C)CF

| conformer | shape | relative energy (kJ/mol) |
| --- | --- | --- |
| 1 | C1-O2-C3-O4 0°; O2-C3-C5-C6 -60°; C3-C5-C8-F9 180° | 0.0 |
| 2 | C1-O2-C3-O4 -1°; O2-C3-C5-C6 -67°; C3-C5-C8-F9 179° | 2.6 |
| 3 | C1-O2-C3-O4 0°; O2-C3-C5-C6 -98°; C3-C5-C8-F9 179° | 2.7 |